Effects of one substituent, computed (gas phase, 298.15 K, ±0.5 kcal/mol):

Bond dissociation enthalpy

| substituent | molecule | product | bond dissociation enthalpy (kcal/mol) |
| --- | --- | --- | --- |
| carbamoyl | carbamoylbenzene (NC(=O)c1ccccc1) | NC(=O)c1[c]cccc1 + [H] | 110.8 |
| dimethylamino | dimethylaminobenzene (CN(C)c1ccccc1) | CN(C)c1[c]cccc1 + [H] | 111.1 |
| methylthio | methylthiobenzene (CSc1ccccc1) | CSc1[c]cccc1 + [H] | 111.2 |
| tert-butyl | tert-butylbenzene (CC(C)(C)c1ccccc1) | CC(C)(C)c1[c]cccc1 + [H] | 111.2 |
| acetyl | acetophenone (CC(=O)c1ccccc1) | CC(=O)c1[c]cccc1 + [H] | 111.8 |
| isopropyl | isopropylbenzene (CC(C)c1ccccc1) | CC(C)c1[c]cccc1 + [H] | 111.9 |
| cyclopropyl | cyclopropylbenzene (c1ccc(C2CC2)cc1) | [c]1ccccc1C1CC1 + [H] | 112.0 |
| vinyl | styrene (C=Cc1ccccc1) | C=Cc1[c]cccc1 + [H] | 112.1 |
| aminomethyl | aminomethylbenzene (NCc1ccccc1) | NCc1[c]cccc1 + [H] | 112.4 |
| methyl | toluene (Cc1ccccc1) | Cc1[c]cccc1 + [H] | 112.4 |
| ethyl | ethylbenzene (CCc1ccccc1) | CCc1[c]cccc1 + [H] | 112.5 |
| methoxy | anisole (COc1ccccc1) | COc1[c]cccc1 + [H] | 112.5 |
| phenyl | biphenyl (c1ccc(-c2ccccc2)cc1) | [c]1ccccc1-c1ccccc1 + [H] | 112.5 |
| benzyl | benzylbenzene (c1ccc(Cc2ccccc2)cc1) | [c]1ccccc1Cc1ccccc1 + [H] | 112.6 |
| H | benzene (c1ccccc1) | [c]1ccccc1 + [H] | 112.6 |
| hydroxymethyl | benzyl alcohol (OCc1ccccc1) | OCc1[c]cccc1 + [H] | 112.6 |
| mercapto | thiophenol (Sc1ccccc1) | Sc1[c]cccc1 + [H] | 112.8 |
| acetamido | acetamidobenzene (CC(=O)Nc1ccccc1) | CC(=O)Nc1[c]cccc1 + [H] | 112.9 |
| amino | aniline (Nc1ccccc1) | Nc1[c]cccc1 + [H] | 113.2 |
| hydroxy | phenol (Oc1ccccc1) | Oc1[c]cccc1 + [H] | 113.2 |
| formyl | benzaldehyde (O=Cc1ccccc1) | O=Cc1[c]cccc1 + [H] | 113.4 |
| methoxycarbonyl | methoxycarbonylbenzene (COC(=O)c1ccccc1) | COC(=O)c1[c]cccc1 + [H] | 113.7 |
| carboxy | benzoic acid (O=C(O)c1ccccc1) | O=C(O)c1[c]cccc1 + [H] | 113.8 |
| acetoxy | phenyl acetate (CC(=O)Oc1ccccc1) | CC(=O)Oc1[c]cccc1 + [H] | 113.9 |
| ethynyl | ethynylbenzene (C#Cc1ccccc1) | C#Cc1[c]cccc1 + [H] | 113.9 |
| bromo | bromobenzene (Brc1ccccc1) | Brc1[c]cccc1 + [H] | 114.0 |
| trifluoromethyl | trifluoromethylbenzene (FC(F)(F)c1ccccc1) | FC(F)(F)c1[c]cccc1 + [H] | 114.1 |
| methylsulfonyl | methylsulfonylbenzene (CS(=O)(=O)c1ccccc1) | CS(=O)(=O)c1[c]cccc1 + [H] | 114.4 |
| chloro | chlorobenzene (Clc1ccccc1) | Clc1[c]cccc1 + [H] | 114.5 |
| cyano | benzonitrile (N#Cc1ccccc1) | N#Cc1[c]cccc1 + [H] | 114.5 |
| fluoro | fluorobenzene (Fc1ccccc1) | Fc1[c]cccc1 + [H] | 115.2 |
| nitro | nitrobenzene (O=[N+]([O-])c1ccccc1) | O=[N+]([O-])c1[c]cccc1 + [H] | 115.6 |

Loss of water

| substituent | molecule | product | reaction enthalpy (kcal/mol) |
| --- | --- | --- | --- |
| difluoromethyl | COC(O)(CC(F)F)OC(F)(F)F | COC(=CC(F)F)OC(F)(F)F + O | 22.2 |
| H | COC(C)(O)OC(F)(F)F | C=C(OC)OC(F)(F)F + O | 23.2 |
| mercapto | COC(O)(CS)OC(F)(F)F | COC(=CS)OC(F)(F)F + O | 23.5 |
| carbamoyl | COC(O)(CC(N)=O)OC(F)(F)F | COC(=CC(N)=O)OC(F)(F)F + O | 23.9 |
| fluoro | COC(O)(CF)OC(F)(F)F | COC(=CF)OC(F)(F)F + O | 26.2 |
| nitro | COC(O)(C[N+](=O)[O-])OC(F)(F)F | COC(=C[N+](=O)[O-])OC(F)(F)F + O | 26.3 |

Proton affinity

| substituent | molecule | product | proton affinity (kcal/mol) |
| --- | --- | --- | --- |
| methoxy | COC(O)C[N+](=O)[O-] | COC([OH2+])C[N+](=O)[O-] | 184.6 |
| carbamoyl | NC(=O)C(O)C[N+](=O)[O-] | NC(=O)C([OH2+])C[N+](=O)[O-] | 189.5 |
| propargyl | C#CCC(O)C[N+](=O)[O-] | C#CCC([OH2+])C[N+](=O)[O-] | 190.7 |
| allyl | C=CCC(O)C[N+](=O)[O-] | C=CCC([OH2+])C[N+](=O)[O-] | 194.6 |
| methoxymethyl | COCC(O)C[N+](=O)[O-] | COCC([OH2+])C[N+](=O)[O-] | 196.1 |
| benzyl | O=[N+]([O-])CC(O)Cc1ccccc1 | O=[N+]([O-])CC([OH2+])Cc1ccccc1 | 196.6 |